# Calculated electron affinities of radicals (isolated molecules, 298.15 K, ±2 kJ/mol)

radical: anion, electron affinity (kJ/mol)
- [CH2]C(=O)c1cccc(C=CC)c1: [CH2-]C(=O)c1cccc(C=CC)c1, 202.3